# Computed isomers (isolated molecules, 298.15 K)

## C16H24N2O3S (±0.3 kcal/mol)

isomer	ΔH relative to the lowest isomer listed (kcal/mol)
O=S(=O)(Nc1ccccc1)[C@@H]1CCC[C@H]2OCNC[C@@H]2CC1	1.1
O=S(=O)(Nc1ccccc1)[C@@H]1CCC[C@@H]2OCNC[C@H]2CC1	0.8
O=S(=O)(Nc1ccccc1)[C@@H]1CCC[C@@H]2OCNC[C@@H]2CC1	0.5
O=S(=O)(Nc1ccccc1)[C@@H]1CCC[C@H]2OCNC[C@H]2CC1	0.0

## C9H10O2S (±0.5 kcal/mol)

isomer	ΔH relative to the lowest isomer listed (kcal/mol)
C#CCOCOCc1cccs1	81.1
O=CCSCOc1ccccc1	32.8
O=CC[C@@H](C=O)Cc1cccs1	29.7
O=C(O)CSCc1ccccc1	0.0

## C8H10ClNOSi (±0.5 kcal/mol)

isomer	ΔH relative to the lowest isomer listed (kcal/mol)
O=N[C@@H]([SiH3])Cc1ccc(Cl)cc1	75.3
O=N[C@@H](C[SiH3])c1ccc(Cl)cc1	74.1
NC(=O)C[SiH2]c1ccc(Cl)cc1	0.0

## C16H32BN3O2 (±0.3 kcal/mol)

isomer	ΔH relative to the lowest isomer listed (kcal/mol)
CC(C)[C@@H]1N[C@@H](CN[C@@H]2CCNC2)C[C@@H]2CCC[C@@]21B(O)O	5.0
CC(C)[C@@H]1N[C@H](CN[C@@H]2CCNC2)C[C@@H]2CCC[C@@]21B(O)O	3.0
CC(C)[C@@H]1N[C@@H](CN[C@@H]2CCNC2)C[C@@H]2CCC[C@]21B(O)O	2.4
CC(C)[C@@H]1N[C@@H](CN[C@@H]2CCNC2)C[C@H]2CCC[C@@]21B(O)O	0.0

## C13H20N6O2 (±0.9 kcal/mol)

isomer	ΔH relative to the lowest isomer listed (kcal/mol)
C=CO[C@@H]1N[C@@H]2CC[C@H](/N=C/c3nc[nH]n3)C[C@@H]2[C@H]1NO	23.2
Oc1nnnn1/C=N/[C@@]12CCNC[C@@]13CCOC[C@H]3CC2	0.0

## C12H15N (±0.2 kcal/mol)

isomer	ΔH relative to the lowest isomer listed (kcal/mol)
c1ccc(C[N@@]2C[C@H]2C2CC2)cc1	3.3
c1ccc(C[N@@]2C[C@@H]2C2CC2)cc1	0.0

## C11H11NO (±0.2 kcal/mol)

isomer	ΔH relative to the lowest isomer listed (kcal/mol)
O/C=C/C=C\C=C/c1ccncc1	3.9
O/C=C/C=C/C=C\c1ccncc1	2.4
O/C=C/C=C\C=C\c1ccncc1	1.4
O/C=C/C=C/C=C/c1ccncc1	0.0

## C13H23NO (±0.2 kcal/mol)

isomer	ΔH relative to the lowest isomer listed (kcal/mol)
C1CC[C@H]2[C@@H](C1)[C@H]2OCC1CCNCC1	0.8
C1CC[C@H]2[C@@H](C1)[C@@H]2OCC1CCNCC1	0.0